## Bond strengths, computed (isolated molecules, 298.15 K, some bonds left out, ±0.5 kcal/mol)

### O=C(O)COC(=O)C(O)Br

| bond | radicals formed | bond dissociation enthalpy (kcal/mol) |
| --- | --- | --- |
| O-H | [O]C(=O)COC(=O)C(O)Br + hydrogen atom ([H]) | 112.3 |
| O-H | [O]C(Br)C(=O)OCC(=O)O + hydrogen atom ([H]) | 111.8 |
| C-O | O=[C]COC(=O)C(O)Br + hydroxyl radical ([OH]) | 109.5 |
| C-O | [O]CC(=O)O + O=[C]C(O)Br | 102.7 |
| C-H | O=C(O)[CH]OC(=O)C(O)Br + hydrogen atom ([H]) | 94.4 |
| C-O | O=C(O)COC(=O)[CH]Br + hydroxyl radical ([OH]) | 91.6 |
| C-H | O=C(O)COC(=O)[C](O)Br + hydrogen atom ([H]) | 91.2 |
| C-C | O=[C]OCC(=O)O + O[CH]Br | 90.2 |
| C-C | O=[C]O + [CH2]OC(=O)C(O)Br | 90.0 |
| C-Br | O=C(O)COC(=O)[CH]O + bromine atom ([Br]) | 55.2 |

### O=C(O)COC(=O)C(O)C(F)(F)F

| bond | radicals formed | bond dissociation enthalpy (kcal/mol) |
| --- | --- | --- |
| C-F | O=C(O)COC(=O)C(O)[C](F)F + fluorine atom ([F]) | 126.3 |
| O-H | [O]C(=O)COC(=O)C(O)C(F)(F)F + hydrogen atom ([H]) | 112.5 |
| O-H | [O]C(C(=O)OCC(=O)O)C(F)(F)F + hydrogen atom ([H]) | 112.3 |
| C-O | O=[C]COC(=O)C(O)C(F)(F)F + hydroxyl radical ([OH]) | 109.7 |
| C-O | [O]CC(=O)O + O=[C]C(O)C(F)(F)F | 102.9 |
| C-H | O=C(O)[CH]OC(=O)C(O)C(F)(F)F + hydrogen atom ([H]) | 95.2 |
| C-O | O=C(O)COC(=O)[CH]C(F)(F)F + hydroxyl radical ([OH]) | 93.4 |
| C-C | O=[C]O + [CH2]OC(=O)C(O)C(F)(F)F | 90.2 |
| C-C | O=[C]OCC(=O)O + O[CH]C(F)(F)F | 88.5 |
| C-H | O=C(O)COC(=O)[C](O)C(F)(F)F + hydrogen atom ([H]) | 88.3 |
| C-O | [CH2]C(=O)O + [O]C(=O)C(O)C(F)(F)F | 86.7 |
| C-C | O=C(O)COC(=O)[CH]O + F[C](F)F | 80.2 |

### O=C(O)COC(=O)C(O)C1CC1

| bond | radicals formed | bond dissociation enthalpy (kcal/mol) |
| --- | --- | --- |
| O-H | [O]C(=O)COC(=O)C(O)C1CC1 + hydrogen atom ([H]) | 112.0 |
| O-H | [O]C(C(=O)OCC(=O)O)C1CC1 + hydrogen atom ([H]) | 110.7 |
| C-H | O=C(O)COC(=O)C(O)C1[CH]C1 + hydrogen atom ([H]) | 110.0 |
| C-O | O=[C]COC(=O)C(O)C1CC1 + hydroxyl radical ([OH]) | 109.5 |
| C-H | O=C(O)COC(=O)C(O)[C]1CC1 + hydrogen atom ([H]) | 108.6 |
| C-O | [O]CC(=O)O + O=[C]C(O)C1CC1 | 102.7 |
| C-H | O=C(O)[CH]OC(=O)C(O)C1CC1 + hydrogen atom ([H]) | 94.2 |
| C-C | O=[C]OCC(=O)O + O[CH]C1CC1 | 90.9 |
| C-C | O=[C]O + [CH2]OC(=O)C(O)C1CC1 | 90.0 |
| C-O | O=C(O)COC(=O)[CH]C1CC1 + hydroxyl radical ([OH]) | 86.6 |
| C-C | O=C(O)COC(=O)[CH]O + [CH]1CC1 | 85.2 |
| C-H | O=C(O)COC(=O)[C](O)C1CC1 + hydrogen atom ([H]) | 81.3 |

### O=C(O)COC(=O)C(O)O

| bond | radicals formed | bond dissociation enthalpy (kcal/mol) |
| --- | --- | --- |
| O-H | [O]C(=O)COC(=O)C(O)O + hydrogen atom ([H]) | 111.9 |
| C-O | O=[C]COC(=O)C(O)O + hydroxyl radical ([OH]) | 109.3 |
| O-H | [O]C(O)C(=O)OCC(=O)O + hydrogen atom ([H]) | 107.2 |
| C-O | [O]CC(=O)O + O=[C]C(O)O | 101.8 |
| C-H | O=C(O)[CH]OC(=O)C(O)O + hydrogen atom ([H]) | 93.9 |
| C-C | O=[C]OCC(=O)O + O[CH]O | 91.7 |
| C-C | O=[C]O + [CH2]OC(=O)C(O)O | 89.8 |
| C-O | O=C(O)COC(=O)[CH]O + hydroxyl radical ([OH]) | 84.4 |
| C-H | O=C(O)COC(=O)[C](O)O + hydrogen atom ([H]) | 81.9 |

### O=C(O)COC(=O)C(O)S

| bond | radicals formed | bond dissociation enthalpy (kcal/mol) |
| --- | --- | --- |
| O-H | [O]C(=O)COC(=O)C(O)S + hydrogen atom ([H]) | 111.9 |
| C-O | O=[C]COC(=O)C(O)S + hydroxyl radical ([OH]) | 109.4 |
| O-H | [O]C(S)C(=O)OCC(=O)O + hydrogen atom ([H]) | 106.9 |
| C-O | [O]CC(=O)O + O=[C]C(O)S | 101.9 |
| C-H | O=C(O)[CH]OC(=O)C(O)S + hydrogen atom ([H]) | 95.9 |
| C-C | O=[C]O + [CH2]OC(=O)C(O)S | 90.1 |
| S-H | O=C(O)COC(=O)C(O)[S] + hydrogen atom ([H]) | 88.8 |
| C-C | O=[C]OCC(=O)O + O[CH]S | 86.8 |
| C-H | O=C(O)COC(=O)[C](O)S + hydrogen atom ([H]) | 85.5 |
| C-O | O=C(O)COC(=O)[CH]S + hydroxyl radical ([OH]) | 80.0 |
| C-S | O=C(O)COC(=O)[CH]O + sulfanyl radical ([SH]) | 59.0 |

### O=C(O)COC(=O)C(O)[N+](=O)[O-]

| bond | radicals formed | bond dissociation enthalpy (kcal/mol) |
| --- | --- | --- |
| O-H | [O]C(=O)COC(=O)C(O)[N+](=O)[O-] + hydrogen atom ([H]) | 112.8 |
| O-H | [O]C(C(=O)OCC(=O)O)[N+](=O)[O-] + hydrogen atom ([H]) | 111.4 |
| C-O | O=[C]COC(=O)C(O)[N+](=O)[O-] + hydroxyl radical ([OH]) | 109.8 |
| C-O | [O]CC(=O)O + O=[C]C(O)[N+](=O)[O-] | 102.6 |
| C-O | O=C(O)COC(=O)[CH][N+](=O)[O-] + hydroxyl radical ([OH]) | 96.7 |
| C-H | O=C(O)[CH]OC(=O)C(O)[N+](=O)[O-] + hydrogen atom ([H]) | 95.8 |
| C-H | O=C(O)COC(=O)[C](O)[N+](=O)[O-] + hydrogen atom ([H]) | 90.9 |
| C-C | O=[C]O + [CH2]OC(=O)C(O)[N+](=O)[O-] | 90.3 |
| C-O | [CH2]C(=O)O + [O]C(=O)C(O)[N+](=O)[O-] | 87.3 |
| C-C | O=[C]OCC(=O)O + O=[N+]([O-])[CH]O | 77.4 |
| C-N | O=C(O)COC(=O)[CH]O + O=[N+][O-] | 42.9 |